**Geometry and vibrations, calculated (isolated molecules, Å, at the energy minimum)**

C#CCOc1ncc(O)c2c1[C@H](C(F)(F)F)C2, C11H8F3NO2:

Harmonic vibrations (cm^-1): 34, 43, 51, 67, 78, 132, 188, 215, 236, 242, 255, 299, 317, 322, 359, 409, 419, 480, 499, 532, 552, 589, 605, 617, 637, 657, 680, 682, 730, 759, 782, 802, 899, 938, 948, 978, 1002, 1035, 1063, 1117, 1130, 1158, 1180, 1202, 1220, 1236, 1264, 1293, 1304, 1308, 1334, 1351, 1396, 1412, 1472, 1476, 1487, 1520, 1654, 1674, 2180, 3084, 3088, 3108, 3140, 3145, 3147, 3464, 3834
Zero-point energy: 109.4 kcal/mol
Entropy at 298.15 K (vibrations below 60 cm^-1 counted as 60): 518.5 J/(mol K)
Rotational constants (GHz): 0.593, 0.371, 0.253

25
C11H8F3NO2
H -1.3899 -5.0958 0.7129
F 3.5973 2.0777 -0.9869
C -2.2736 0.3302 0.0470
O 0.6192 -1.1722 1.4498
O -2.6083 1.9012 -1.7808
H 0.7448 -2.3334 3.0736
H -3.5245 1.7736 -1.5241
C 1.6439 0.7858 -1.0380
H 0.7387 1.4123 -3.0001
C 2.6452 1.5418 -0.2097
C 0.7272 1.6855 -1.9482
C -0.1858 -0.4269 0.6642
C -0.4318 1.1389 -1.1418
N -1.4932 -0.4275 0.8403
C -0.0331 -2.0455 2.3720
H 0.9020 2.7537 -1.8430
F 3.2509 0.7476 0.6756
F 2.0825 2.5458 0.4719
H -3.3380 0.2746 0.2502
C 0.3694 0.3643 -0.3366
C -0.5790 -3.2323 1.7149
C -1.8100 1.1448 -0.9789
H -0.8234 -1.5141 2.8978
C -1.0057 -4.2249 1.1827
H 2.1749 -0.0048 -1.5648

CN[C@]1(CN)O[C@@H](SC)O[C@@H]1OC, C7H16N2O3S:

Harmonic vibrations (cm^-1): 56, 76, 77, 101, 122, 136, 153, 162, 178, 189, 209, 232, 268, 292, 312, 352, 366, 386, 423, 498, 575, 621, 689, 710, 740, 787, 834, 859, 866, 942, 983, 988, 995, 1019, 1030, 1042, 1072, 1090, 1107, 1139, 1150, 1161, 1177, 1189, 1228, 1257, 1295, 1328, 1332, 1337, 1357, 1380, 1413, 1427, 1462, 1472, 1483, 1498, 1499, 1500, 1516, 1522, 1529, 1539, 1638, 3007, 3025, 3027, 3028, 3056, 3090, 3096, 3099, 3102, 3130, 3154, 3155, 3156, 3508, 3570, 3603
Zero-point energy: 154.6 kcal/mol
Entropy at 298.15 K (vibrations below 60 cm^-1 counted as 60): 511.5 J/(mol K)
Rotational constants (GHz): 0.860, 0.565, 0.455

29
C7H16N2O3S
H 1.4989 -2.8663 0.3369
H -1.1329 0.1575 3.1128
C -0.2772 0.1455 0.4775
S 3.0551 -1.3683 -0.7108
H 0.5301 0.7503 3.0019
H -0.8131 1.8739 3.2881
H -2.8023 -0.0380 1.0109
H -3.1048 -1.5985 0.6083
C -0.5096 0.9761 2.7555
N -2.5174 -0.8012 0.4103
C 1.8207 -0.0965 -0.4855
H 2.3612 0.8547 -0.4997
O 1.1033 -0.2396 0.7154
H -1.1192 2.1979 -2.8462
H 0.6391 1.9799 -3.0257
C -1.1173 -1.1119 0.6563
H 2.6434 -3.6818 -0.7471
H -1.1395 0.2563 -1.5441
C 1.9933 -2.8186 -0.6294
H -0.0084 3.5030 -2.3732
H -0.7777 -1.8439 -0.0762
C -0.2535 0.5754 -0.9962
O -0.0734 1.9540 -1.0774
N -0.7296 1.1904 1.3308
H 1.2640 -2.8012 -1.4344
C -0.1431 2.4271 -2.4132
O 0.8527 -0.1254 -1.5166
H -0.9003 -1.5207 1.6490
H -0.3425 2.0699 1.0222

COC[C@H](C[C@@H]1CO1)N=O, C6H11NO3:

Harmonic vibrations (cm^-1): 52, 54, 85, 91, 139, 163, 208, 239, 273, 340, 408, 428, 484, 618, 674, 782, 806, 874, 902, 918, 960, 973, 1048, 1096, 1118, 1146, 1166, 1176, 1184, 1194, 1232, 1249, 1254, 1290, 1322, 1326, 1377, 1408, 1458, 1474, 1481, 1501, 1507, 1517, 1536, 1591, 3013, 3016, 3027, 3064, 3078, 3112, 3113, 3116, 3144, 3145, 3208
Zero-point energy: 108.9 kcal/mol
Entropy at 298.15 K (vibrations below 60 cm^-1 counted as 60): 435.8 J/(mol K)
Rotational constants (GHz): 1.897, 0.898, 0.718

21
C6H11NO3
H -0.2247 0.8388 2.5093
C -0.4803 0.8883 -0.3417
H -1.8045 -0.7908 -0.4363
H 1.3184 0.1350 0.5550
H -2.4138 0.5560 0.5390
O 0.4973 -0.9393 -2.5563
N -0.5308 2.2144 0.3465
O 0.5488 2.6950 0.5907
C 0.8666 -1.0224 -1.1727
H -0.8625 1.1323 -1.3399
C -0.9900 0.0634 2.5865
H 2.0496 -2.3870 -2.4401
O -1.0577 -0.7335 1.4211
C -1.5238 -0.0327 0.2920
H -0.7367 -0.5995 3.4084
H 0.3938 -1.8443 -0.6464
H 1.5662 0.9812 -0.9677
C 0.9091 0.2885 -0.4444
H -1.9522 0.5410 2.7886
H 2.5997 -0.6338 -2.4700
C 1.8274 -1.3507 -2.2215

CC(C)[C@H]1Oc2cscc2S1, C8H10OS2:

Harmonic vibrations (cm^-1): 57, 77, 140, 197, 221, 236, 273, 293, 329, 363, 400, 430, 449, 500, 565, 643, 656, 706, 757, 776, 781, 838, 866, 880, 938, 960, 986, 1037, 1043, 1145, 1172, 1176, 1204, 1214, 1266, 1324, 1354, 1403, 1406, 1414, 1427, 1494, 1500, 1511, 1514, 1521, 1612, 3012, 3032, 3035, 3055, 3106, 3111, 3120, 3138, 3259, 3267
Zero-point energy: 103.2 kcal/mol
Entropy at 298.15 K (vibrations below 60 cm^-1 counted as 60): 426.9 J/(mol K)
Rotational constants (GHz): 2.235, 0.501, 0.417

21
C8H10OS2
C -3.6619 0.0645 -0.1835
H 2.1912 0.1493 -2.1311
H 3.4449 0.1530 0.7294
H 1.4000 1.7223 -1.9813
C -1.7084 -0.5581 0.8891
H 1.3362 1.4681 0.4951
C -2.3047 0.1561 -0.1851
H -4.3731 0.5014 -0.8623
H 2.6633 -1.2412 -0.0143
H 3.0304 1.4911 -1.3555
S -1.0807 0.9690 -1.1291
C 2.4876 -0.3467 0.5861
C 0.1760 -0.1032 -0.2950
C -2.5958 -1.1925 1.6973
S -4.1990 -0.8949 1.1417
H -2.4084 -1.8015 2.5634
C 2.0592 1.0146 -1.4789
O -0.3541 -0.4692 0.9786
H 2.1084 -0.6554 1.5572
C 1.5112 0.5850 -0.1234
H 0.2775 -1.0116 -0.8984

CC(C)(C)c1cc(CN)on1, C8H14N2O:

Harmonic vibrations (cm^-1): 35, 50, 101, 155, 180, 225, 251, 277, 282, 304, 320, 335, 362, 402, 464, 496, 570, 658, 726, 744, 811, 846, 877, 908, 944, 952, 960, 967, 998, 1020, 1051, 1054, 1106, 1126, 1163, 1245, 1250, 1259, 1325, 1370, 1396, 1400, 1405, 1431, 1451, 1484, 1487, 1491, 1491, 1506, 1507, 1513, 1537, 1648, 1671, 3030, 3033, 3042, 3065, 3108, 3111, 3114, 3116, 3116, 3120, 3131, 3268, 3502, 3586
Zero-point energy: 135.7 kcal/mol
Entropy at 298.15 K (vibrations below 60 cm^-1 counted as 60): 444.1 J/(mol K)
Rotational constants (GHz): 2.602, 0.586, 0.555

25
C8H14N2O
H -1.2924 -1.4424 -2.8066
C -1.2374 -0.9058 -1.8591
C -0.1175 0.8905 3.3645
C -0.1646 -0.3280 1.0457
H 0.8342 1.1308 3.8380
H -0.7525 2.8254 3.3283
C 0.2696 0.1620 -0.2233
H -0.4617 -0.0503 3.7906
N -1.0717 1.9416 3.7035
H 0.2150 1.2494 -2.7569
H 2.0840 -1.6116 -1.2070
C 0.1022 0.6863 1.9025
H -1.9637 1.7498 3.2663
N 0.7517 1.3738 -0.1201
H 1.8200 0.5927 -2.4621
H 0.6548 -2.4944 -0.6599
H -1.8453 -0.0049 -1.9380
H 1.0114 -2.3783 -2.3852
H 0.7350 -0.2147 -3.6047
H -1.6663 -1.5410 -1.0838
C 0.2192 -0.5523 -1.5471
H -0.6027 -1.2815 1.2799
C 0.7832 0.3261 -2.6592
O 0.6517 1.7149 1.2323
C 1.0438 -1.8380 -1.4387

Cc1ccc(/C=N/O)cc1C(F)F, C9H9F2NO:

Harmonic vibrations (cm^-1): 40, 62, 106, 110, 133, 145, 214, 215, 317, 339, 343, 364, 385, 415, 469, 485, 557, 614, 636, 699, 745, 759, 843, 850, 929, 961, 969, 979, 995, 1028, 1064, 1084, 1118, 1160, 1192, 1234, 1267, 1295, 1310, 1331, 1380, 1404, 1423, 1450, 1476, 1493, 1506, 1546, 1619, 1668, 1682, 3055, 3105, 3123, 3128, 3141, 3175, 3190, 3192, 3841
Zero-point energy: 104.9 kcal/mol
Entropy at 298.15 K (vibrations below 60 cm^-1 counted as 60): 461.4 J/(mol K)
Rotational constants (GHz): 1.457, 0.424, 0.349

22
C9H9F2NO
H 0.4787 -3.5833 -0.0993
H 0.9496 -1.9872 -1.8690
C 0.2331 1.2237 -1.0026
O -0.2289 -4.4016 1.9778
C -0.2263 0.9683 0.3033
H -0.6164 -0.4985 1.8154
C -0.7100 2.0662 1.1985
H -0.5671 -4.4627 2.8739
F -1.8067 2.6835 0.6736
C 0.6186 -1.1614 -1.2529
C 0.1638 -1.4057 0.0376
N -0.2927 -3.0301 1.7202
C 0.6494 0.1350 -1.7594
H -0.9791 1.7005 2.1879
H -0.6613 3.1237 -1.4704
C -0.2588 -0.3191 0.8103
C 0.1343 -2.7768 0.5437
F 0.2355 3.0339 1.3554
H 1.0040 0.3027 -2.7675
H 1.0414 3.2108 -1.0651
H 0.5471 2.5677 -2.6339
C 0.2917 2.6104 -1.5777